## Interaction energies (calculated, gas phase, molecules kept rigid in the shapes that they have in contact, zero with the same shapes far apart, ±0.1 kcal/mol)

### [SiH4] and N#N (nitrogen), Si···N

distance (Å): energy (kcal/mol)
- 3.15: -0.2
- 3.35: -0.5
- 3.55: -0.6
- 3.75: -0.6
- 3.95: -0.5
- 4.25: -0.4
- 4.55: -0.2
- 5.05: -0.1
- 5.55: -0.1
- 6.55: 0.0
- 7.55: 0.0
- 9.55: 0.0

### CC(=O)[O-] (acetate) and FC(F)F (fluoroform), O···H

- 1.64: -13.7
- 1.84: -17.3
- 2.04: -18.1
- 2.24: -17.6
- 2.44: -16.5
- 2.74: -14.5
- 3.04: -12.5
- 3.54: -9.7
- 4.04: -7.6
- 5.04: -4.9
- 6.04: -3.3
- 8.04: -1.8

### CCCCl and CCl (chloromethane), C···Cl

- 3.30: -1.7
- 3.50: -3.2
- 3.70: -3.5
- 3.90: -3.4
- 4.10: -3.0
- 4.40: -2.3
- 4.70: -1.8
- 5.20: -1.1
- 5.70: -0.7
- 6.70: -0.4
- 7.70: -0.2
- 9.70: -0.1

### CNC(C)=O (N-methylacetamide) and FF (fluorine), O···F

- 2.14: -0.3
- 2.34: -1.9
- 2.54: -2.2
- 2.74: -2.1
- 2.94: -1.8
- 3.24: -1.3
- 3.54: -0.9
- 4.04: -0.5
- 4.54: -0.3
- 5.54: -0.1
- 6.54: 0.0
- 8.54: 0.0

### SC1=CC1 and Cl (hydrogen chloride), S···Cl

- 3.36: -1.6
- 3.56: -3.1
- 3.76: -3.5
- 3.96: -3.3
- 4.16: -2.9
- 4.46: -2.2
- 4.76: -1.6
- 5.26: -1.0
- 5.76: -0.6
- 6.76: -0.3
- 7.76: -0.1
- 9.76: 0.0

### C/N=C/B(O)O and CC(N)=O (acetamide), H···O

- 1.33: -5.1
- 1.53: -14.2
- 1.73: -16.2
- 1.93: -15.2
- 2.13: -13.0
- 2.43: -9.7
- 2.73: -7.0
- 3.23: -3.9
- 3.73: -2.3
- 4.73: -0.9
- 5.73: -0.4
- 7.73: -0.1